Computed reaction energies (isolated molecules, 298.15 K, machine-learned potential, ±0.04 eV)

reaction	type	ΔH (eV)	Gibbs energy of reaction (eV)
C=CC(SC=COc1ccccc1)S(C)=O + O[N+](=O)[O-] ⇌ C=CC(SC=COc1cccc([N+](=O)[O-])c1)S(C)=O + O	nitration of the aromatic ring with nitric acid	-1.259	-1.185
C=CC(SC=COc1ccccc1)S(C)=O + ClCl ⇌ C=CC(SC=COc1ccc(Cl)cc1)S(C)=O + Cl	chlorination of the aromatic ring	-1.222	-1.209
C=CC(SC=COc1ccccc1)S(C)=O + C ⇌ C=CC + CS(=O)CSC=COc1ccccc1	exchange of groups with methane	0.232	0.125
C=CC(SC=COc1ccccc1)S(C)=O + O ⇌ CS(=O)C(CCO)SC=COc1ccccc1	addition of water to the C=C bond	-0.414	0.132
C=CC(SC=COc1ccccc1)S(C)=O + C ⇌ C=C + CC(SC=COc1ccccc1)S(C)=O	exchange of groups with methane	0.239	0.176
C=CC(SC=COc1ccccc1)S(C)=O + O[N+](=O)[O-] ⇌ C=CC(SC=COc1ccc([N+](=O)[O-])cc1)S(C)=O + O	nitration of the aromatic ring with nitric acid	-1.307	-1.227
C=CC(SC=COc1ccccc1)S(C)=O + [H][H] ⇌ C=CC(SCCOc1ccccc1)S(C)=O	hydrogenation of the C=C bond	-1.142	-0.752
C=CC(SC=COc1ccccc1)S(C)=O + C=CC=C ⇌ C=CC(SC1CC=CCC1Oc1ccccc1)S(C)=O	Diels-Alder reaction with 1,3-butadiene	-1.687	-1.024
C=CC(SC=CP(C)C)S(C)(=O)=O + Cl ⇌ C=CC(SCC(Cl)P(C)C)S(C)(=O)=O	addition of hydrogen chloride to the C=C bond	-0.561	-0.053
C=CC(SC=CP(C)C)S(C)(=O)=O + [H][H] ⇌ C=CC(SCCP(C)C)S(C)(=O)=O	hydrogenation of the C=C bond	-1.218	-0.821
C=CC(SC=CP(C)C)S(C)(=O)=O + BrBr ⇌ CP(C)C=CSC(C(Br)CBr)S(C)(=O)=O	addition of bromine to the C=C bond	-1.017	-0.492
C=CC(SC=CP(C)C)S(C)(=O)=O + O ⇌ CC(O)C(SC=CP(C)C)S(C)(=O)=O	addition of water to the C=C bond	-0.582	-0.068
C=CC(SC=CP(C)C)S(C)(=O)=O + C=CC=C ⇌ C=CC(SC1CC=CCC1P(C)C)S(C)(=O)=O	Diels-Alder reaction with 1,3-butadiene	-1.634	-0.943
C=CC(SC=CP(C)C)S(C)(=O)=O + Cl ⇌ CC(Cl)C(SC=CP(C)C)S(C)(=O)=O	addition of hydrogen chloride to the C=C bond	-0.639	-0.146
C=CC(SC=CP(C)C)S(C)(=O)=O + [H][H] ⇌ CCC(SC=CP(C)C)S(C)(=O)=O	hydrogenation of the C=C bond	-1.399	-1.017
C=CC(SC=CP(C)C)S(C)(=O)=O + ClCl ⇌ C=CC(SC=CP(C)C)S(=O)(=O)CCl + Cl	chlorination of a saturated carbon	-0.981	-0.930